Reaction enthalpies from bond strengths, calculated (isolated molecules, 298.15 K, bond dissociation enthalpies in kcal/mol, ±0.6 kcal/mol)

N#CCC(N)C(=O)NCOc1ccccc1 + Cl -> ClCOc1ccccc1 + N#CCC(N)C(N)=O; broken C-N in N#CCC(N)C(=O)NCOc1ccccc1 99.7, Cl-H in Cl 103.0; formed C-Cl in ClCOc1ccccc1 82.5, N-H in N#CCC(N)C(N)=O 114.9; ΔH 202.7 - 197.4 = 5.3 kcal/mol

Nc1ccc(CP(=O)(O)O)cc1 + C -> Cc1ccc(CP(=O)(O)O)cc1 + N; broken C-N in Nc1ccc(CP(=O)(O)O)cc1 104.3, C-H in C 104.7; formed C-C in Cc1ccc(CP(=O)(O)O)cc1 103.4, N-H in N 107.2; ΔH 209.0 - 210.6 = -1.6 kcal/mol

CC(=O)C(O)[SiH3] + O -> CC(=O)O + OC[SiH3]; broken C-C in CC(=O)C(O)[SiH3] 77.9, O-H in O 118.6; formed C-O in CC(=O)O 109.3, C-H in OC[SiH3] 89.8; ΔH 196.5 - 199.1 = -2.6 kcal/mol